Computed bonds broken and formed (gas phase, 298.15 K, bond dissociation enthalpies in kJ/mol, ±1.9 kJ/mol):

NC1C2C=CC12 + OO → OC1C2C=CC12 + NO
Broken: C-N in NC1C2C=CC12 393.8, O-O in OO 209.5
Formed: C-O in OC1C2C=CC12 425.9, N-O in NO 265.9
ΔH = 603.3 - 691.8 = -88.5 kJ/mol

O=CC1C2C=CC12 + N → NC(=O)C1C2C=CC21 + [H][H]
Broken: C-H in O=CC1C2C=CC12 371.8, N-H in N 448.6
Formed: C-N in NC(=O)C1C2C=CC21 413.2, H-H in [H][H] 435.4
ΔH = 820.4 - 848.6 = -28.2 kJ/mol

OCC1C2C=CC21 + ClCl → ClC1C2C=CC12 + OCCl
Broken: C-C in OCC1C2C=CC21 391.0, Cl-Cl in ClCl 242.0
Formed: C-Cl in ClC1C2C=CC12 378.8, C-Cl in OCCl 348.1
ΔH = 633.0 - 726.9 = -93.9 kJ/mol